# Calculated geometry and vibrations of N#Cc1ccc(COC(=O)OCC=O)cc1, C11H9NO4 (gas phase, Å, at the energy minimum)

25
C11H9NO4
C -2.27 -0.07 0.45
C -2.86 -1.03 1.27
N -5.28 -0.68 2.14
O 2.30 1.10 -1.92
O 0.39 2.81 -1.02
C 2.67 2.43 -1.64
C -0.27 -1.41 0.33
C -0.98 -0.26 -0.02
H -2.62 -2.92 2.26
H 3.04 2.85 -2.58
H -0.32 -3.26 1.42
H 1.84 -1.54 0.69
C 2.05 0.38 -0.82
O 2.27 0.73 0.31
O 1.53 -0.78 -1.20
C 1.50 3.25 -1.16
H 1.23 -2.66 -0.55
C -4.20 -0.84 1.75
H 1.74 4.31 -0.95
H 3.47 2.48 -0.89
H -0.53 0.49 -0.66
H -2.82 0.82 0.18
C -0.87 -2.36 1.15
C 1.14 -1.66 -0.14
C -2.15 -2.18 1.62

Harmonic vibrations (cm^-1): 8, 41, 46, 85, 91, 110, 139, 161, 222, 238, 274, 290, 315, 383, 404, 428, 462, 546, 550, 592, 654, 668, 710, 724, 749, 779, 818, 831, 838, 858, 879, 939, 975, 995, 1038, 1053, 1070, 1114, 1139, 1189, 1202, 1224, 1239, 1298, 1311, 1315, 1329, 1344, 1397, 1406, 1412, 1449, 1464, 1487, 1552, 1616, 1664, 1795, 1817, 2280, 2954, 3065, 3076, 3125, 3134, 3176, 3204, 3210, 3217
Zero-point energy: 485 kJ/mol
Entropy at 298.15 K (vibrations below 60 cm^-1 counted as 60): 507.5 J/(mol K)
Rotational constants (GHz): 1.083, 0.277, 0.231